Enthalpies of isomers (calculated, isolated molecules, 298.15 K):

C17H27NOS (±4 kJ/mol):

isomer: relative enthalpy (kJ/mol)
- CS[C@@H]1C[C@@H](NC(=O)[C@]23CCC[C@H]2CCC3)[C@]2(C)C[C@H]12: 0.0
- O=C(C[C@@H]1CS[C@@H]2CC[C@@H]2C1)[C@]12CCCC[C@H]1CNC2: 79.2
- CC(C)[C@@H]1NC[C@@H]2CCCSC[C@@H](Cc3ccco3)[C@H]21: 84.4

C6H9NO3 (±0.8 kJ/mol):

- COC(=O)[C@@H]1C[C@H]1C(N)=O: 0.0
- COC(=O)[C@@H]1C[C@@H]1C(N)=O: 12.6

C17H19N3O4 (±4 kJ/mol):

- O=C[C@@H]1CCCC[C@@H]1Oc1ccc(NC(=O)Nc2cocn2)cc1: 0.0
- CC(C)[C@@H](Oc1ccccc1)Oc1cc2onnc2c(CCO)n1: 166.0